## Electron affinities of radicals, calculated (isolated molecules, 298.15 K, from a machine-learned potential, ±0.5 kcal/mol)

radical: anion | electron affinity (kcal/mol)
[C]#Cc1ncc(O)cn1: [C-]#Cc1ncc(O)cn1 | 78.7
C#Cc1ncc([O])cn1: C#Cc1ncc([O-])cn1 | 71.5